Isomers (computed, gas phase, 298.15 K)

C9H11N5O4S2 (±0.9 kcal/mol):

isomer: relative enthalpy (kcal/mol)
- O=S(=O)(NC1CCC1)c1nnoc1CSc1cnno1: 64.3
- CCOc1snnc1O[C@@H](Oc1nsnc1N)C(C)=O: 0.0

C11H15NO2 (±0.2 kcal/mol):

- CC(=O)[C@@H]1CCC[C@@H](O)c2cc[nH]c21: 0.0
- CC(=O)[C@@H]1CCC[C@H](O)c2cc[nH]c21: 0.7

C12H16Cl2N6O2 (±0.3 kcal/mol):

- CC[C@@H]1N[C@H](N(C)CC(=O)O)[C@@]1(Cl)/N=N/c1ncncc1Cl: 0.0
- CC[C@@H]1N[C@@H](N(C)CC(=O)O)[C@@]1(Cl)/N=N/c1ncncc1Cl: 0.0

C7H11NO2 (±0.5 kcal/mol):

- C=CCC(C#N)(OC)OC: 37.4
- C=C[C@@H]1CC(=O)N(CO)C1: 0.0
- CC(=O)N/C=C\C[C@@H]1CO1: 21.7
- NCC[C@@H](O)c1ccco1: 12.5

C13H14O4 (±0.3 kcal/mol):

- COC(=O)C/C=C/c1cccc(OC(C)=O)c1: 0.4
- COC(=O)C/C=C\c1cccc(OC(C)=O)c1: 0.0

C14H25FN2O4 (±0.3 kcal/mol):

- CO[C@@H]1CC[C@H](NO)[C@@H](F)[C@@H]1C(=O)O[C@@H]1C[C@H](C)CN1C: 3.2
- CO[C@@H]1CC[C@H](NO)[C@@H](F)[C@H]1C(=O)O[C@H]1C[C@@H](C)CN1C: 5.2
- CO[C@@H]1CC[C@@H](NO)[C@H](F)[C@@H]1C(=O)O[C@@H]1C[C@H](C)CN1C: 0.0
- CO[C@@H]1CC[C@@H](NO)[C@@H](F)[C@@H]1C(=O)O[C@H]1C[C@@H](C)CN1C: 1.3